# Geometry, computed (isolated molecules, Å, at the energy minimum)

18
C5H6F4O2S
C 1.1506 -1.2200 -0.8057
F 2.3366 -2.3338 2.2533
C 1.7003 -2.4460 1.1069
C -0.0471 -0.2949 -0.6845
H 1.8178 -0.8048 -1.5570
H -0.8806 2.4576 -1.3789
C -1.3953 2.7434 -0.4643
O -0.8345 -0.2080 -1.5967
F 2.1654 -3.5218 0.4644
F 0.4074 -2.6772 1.3503
H -2.3407 3.2265 -0.7119
C -1.6411 1.5499 0.4245
O 1.8967 -1.3165 0.4046
H -2.3413 0.8689 -0.0555
H 0.8011 -2.1928 -1.1456
S -0.1373 0.6296 0.8102
H -2.0469 1.8707 1.3821
F -0.6112 3.6694 0.2038

Structure: O=C(COC(F)(F)F)SCCF

26
C9H11BO4S
H -2.3754 0.3609 1.4605
O -1.4869 -2.0049 1.0927
H -1.5802 0.3934 -0.5200
H 0.7529 -3.5264 1.5137
O 0.3942 -1.8582 -1.4612
O 0.3218 -4.1656 -1.0561
C 0.6236 2.7892 0.4847
H 2.2523 -2.9169 0.8232
H 0.5749 -1.0021 -1.0623
H -0.9310 1.2746 -2.7036
C 0.4244 2.7403 -1.9199
C -0.2973 1.7474 0.5801
C -0.8120 -1.0863 1.4919
C 0.9786 3.2810 -0.7605
C 1.1704 -2.7713 0.8513
C -1.4295 0.2156 1.9839
C -0.8649 1.2018 -0.5674
H 0.7086 3.1206 -2.8899
B 0.5752 -2.9070 -0.6129
H -0.0060 -4.1657 -1.9580
H -1.6291 0.1145 3.0493
S 0.9498 -1.1365 1.5761
O -0.5659 1.3185 1.8538
C -0.4940 1.7070 -1.8148
H 1.6956 4.0868 -0.8277
H 1.0497 3.1893 1.3931

Structure: O=C(COc1ccccc1)SCB(O)O

25
C10H11ClO2S
H 0.4661 -4.5200 -0.0965
C 0.6063 -0.8411 -1.2768
C -0.1063 -1.7911 -2.0089
C 1.2678 -1.2367 -0.1196
O 1.9945 -0.3930 0.6825
H -1.9548 2.1606 -0.3657
H 1.7385 -2.8381 1.2103
C -2.4438 2.1138 0.6018
H -0.6199 -1.4811 -2.9079
H -2.9227 1.1481 0.7299
C -0.1636 -3.1129 -1.5952
O 0.6080 2.7566 -0.1483
C 0.5026 -3.4932 -0.4314
S -0.1812 1.1334 1.7860
C 0.8442 1.7570 0.4840
C -1.4654 2.4013 1.7191
H 2.3974 1.0289 -0.7862
C 2.1106 0.9422 0.2626
Cl -3.7355 3.3487 0.6004
H 2.8919 1.3862 0.8776
H -0.7199 -3.8401 -2.1682
H -0.9909 3.3691 1.5773
H 0.6231 0.1832 -1.6191
C 1.2159 -2.5624 0.3058
H -1.9629 2.3804 2.6864

Structure: O=C(COc1ccccc1)SCCCl

25
C9H12O2SSi
H 0.5932 -2.2000 1.5263
C 1.3801 2.6602 1.6510
H 1.2897 3.6704 2.0223
C 2.6226 0.9807 0.4451
C 0.4801 0.4267 1.4156
Si -2.9394 0.1497 -1.6018
H -0.5035 2.0190 2.4485
C -1.9309 -1.2109 -2.4159
O -1.4646 -2.5221 0.0233
H 3.2927 2.9880 0.7260
C -0.4234 -2.0299 -0.3397
H -2.7555 0.1068 -0.1417
H -2.4710 1.4504 -2.1163
C 0.8579 -2.1763 0.4686
S -0.2144 -1.1486 -1.8538
C 0.3773 1.7337 1.8910
H -2.3280 -2.2002 -2.1945
O 1.8209 -1.1960 0.1771
H -4.3686 -0.0194 -1.9342
C 2.5042 2.2756 0.9225
H 1.3067 -3.1311 0.1988
H 3.4860 0.6641 -0.1216
C 1.6106 0.0566 0.6954
H -0.3252 -0.2671 1.6050
H -1.8976 -1.0801 -3.4971

Structure: O=C(COc1ccccc1)SC[SiH3]

29
C13H12O3S
C -1.3075 -0.6692 -2.0568
H 1.8211 -2.3210 1.7412
H 2.8623 -3.0776 -0.6948
C 2.8181 -2.0886 -0.2756
C -0.5686 0.2018 2.2149
H -1.2204 -1.0287 0.0501
C 2.2851 -1.7005 0.9959
H -2.3937 2.1721 -3.5336
H 3.7461 -0.7392 -1.7946
C -1.4983 -0.3236 -0.7193
H -0.8961 -1.6408 -2.2914
H 1.9545 0.1760 3.0725
C 2.0819 0.6467 2.1019
C -2.0179 0.9294 -0.4130
H -2.7333 2.7973 -1.1562
C 2.4606 -0.3572 1.0855
H -2.4807 0.9172 2.7954
H -2.5192 -0.4912 1.7191
C -2.3379 1.8291 -1.4272
O -2.2373 1.3846 0.8632
O -0.2174 -0.7959 2.7978
H -1.4752 -0.0613 -4.1071
C -2.1428 1.4703 -2.7511
C 3.2686 -0.9509 -0.8565
O 3.0611 0.1179 -0.0419
C -1.6274 0.2164 -3.0744
C -2.0355 0.4685 1.9085
S 0.5218 1.4831 1.6780
H 2.8281 1.4353 2.1696

Structure: O=C(COc1ccccc1)SCc1ccco1

29
C13H12O2S2
H -1.2866 -1.1399 -0.5439
S -1.0011 2.1144 -1.5706
H -0.4319 -2.6438 -1.8639
H 1.5937 1.4539 -2.8818
H -0.5825 4.6174 0.9799
C -1.4308 -1.4995 2.8216
C 0.7865 -0.9094 -2.0586
C -1.5213 3.2821 -0.4315
H 1.2545 -2.9643 -2.3081
C -1.7791 -1.1108 1.5372
O 0.1787 -0.4220 -2.9816
C -0.9986 -1.4768 0.4410
H -2.0414 -1.2087 3.6638
H 0.0027 -2.5722 4.0115
H 1.3996 -3.2263 2.0670
H 1.7359 3.6466 0.1859
C 0.6056 -2.3690 -1.6674
H -2.6611 -0.5084 1.3720
S 1.9699 -0.0451 -1.0743
H -2.5712 3.4900 -0.3134
C 1.7544 1.6019 -1.8162
C -0.2818 -2.2639 3.0154
C 0.7791 3.3339 -0.2059
C 0.1428 -2.2425 0.6505
C -0.4707 3.8553 0.2248
C 0.6545 2.3796 -1.1788
C 0.5047 -2.6353 1.9372
H 2.7023 2.1138 -1.6646
O 0.9931 -2.6509 -0.3470

Structure: O=C(COc1ccccc1)SCc1cccs1